## Conformers (computed, gas phase, atoms numbered as in the SMILES, hydrogens last, from a machine-learned potential, ±0.1 kcal/mol)

### C=CCC(=O)CC(F)(F)F

{"conformer": "1", "shape": "C1-C2-C3-C4 114°; C2-C3-C4-O5 106°; C3-C4-C6-C7 -59°; C4-C6-C7-F8 -47°", "relative_energy_kcal_per_mol": 0.00}
{"conformer": "2", "shape": "C1-C2-C3-C4 113°; C2-C3-C4-O5 100°; C3-C4-C6-C7 -87°; C4-C6-C7-F8 61°", "relative_energy_kcal_per_mol": 0.04}
{"conformer": "3", "shape": "C1-C2-C3-C4 -106°; C2-C3-C4-O5 123°; C3-C4-C6-C7 -58°; C4-C6-C7-F8 -170°", "relative_energy_kcal_per_mol": 0.30}
{"conformer": "4", "shape": "C1-C2-C3-C4 -129°; C2-C3-C4-O5 2°; C3-C4-C6-C7 -47°; C4-C6-C7-F8 -170°", "relative_energy_kcal_per_mol": 0.34}

### O=C=NCC(F)F

{"conformer": "1", "shape": "C2-N3-C4-C5 -66°; N3-C4-C5-F6 64°", "relative_energy_kcal_per_mol": 0.00}
{"conformer": "2", "shape": "C2-N3-C4-C5 -41°; N3-C4-C5-F6 58°", "relative_energy_kcal_per_mol": 0.78}
{"conformer": "3", "shape": "C2-N3-C4-C5 -98°; N3-C4-C5-F6 178°", "relative_energy_kcal_per_mol": 1.19}
{"conformer": "4", "shape": "C2-N3-C4-C5 180°; N3-C4-C5-F6 59°", "relative_energy_kcal_per_mol": 2.01}